**Conformers (calculated, gas phase, atoms numbered as in the SMILES, hydrogens last, ±0.1 kcal/mol)**

**CP(C)[C@H]1CC[C@H]([Si](C)(C)C)C1=O**

| conformer | shape | energy above the lowest (kcal/mol) |
| --- | --- | --- |
| 1 | C1-P2-C4-C5 172°; C6-C7-Si8-C9 -61° | 0.00 |
| 2 | C1-P2-C4-C5 77°; C6-C7-Si8-C9 179° | 0.09 |
| 3 | C1-P2-C4-C5 64°; C6-C7-Si8-C9 49° | 0.72 |
| 4 | C1-P2-C4-C5 174°; C6-C7-Si8-C9 -70° | 1.04 |

**CP(C)[C@H]1CC[C@H](c2ccc(C#N)cc2)C1=O**

| conformer | shape | energy above the lowest (kcal/mol) |
| --- | --- | --- |
| 1 | C1-P2-C4-C5 165°; C6-C7-C8-C9 -3° | 0.00 |
| 2 | C1-P2-C4-C5 -82°; C6-C7-C8-C9 176° | 0.00 |
| 3 | C1-P2-C4-C5 176°; C6-C7-C8-C9 -7° | 0.33 |
| 4 | C1-P2-C4-C5 -89°; C6-C7-C8-C9 168° | 0.51 |
| 5 | C1-P2-C4-C5 177°; C6-C7-C8-C9 -102° | 1.19 |